Calculated conformers (isolated molecules, atoms numbered as in the SMILES, hydrogens last, ±0.4 kJ/mol)

O=C1NC(=O)[C@@H](c2cccs2)[C@H]1c1cccs1:

| conformer | shape | relative energy (kJ/mol) |
| --- | --- | --- |
| 1 | C4-C6-C7-C8 23°; C6-C12-C13-C14 -103° | 0.0 |
| 2 | C4-C6-C7-C8 167°; C6-C12-C13-C14 -132° | 3.7 |
| 3 | C4-C6-C7-C8 62°; C6-C12-C13-C14 -55° | 4.2 |

C=C[C@@]1(SC)CCCN1:

| conformer | shape | relative energy (kJ/mol) |
| --- | --- | --- |
| 1 | C1-C2-C3-S4 124°; C2-C3-S4-C5 -71° | 0.0 |
| 2 | C1-C2-C3-S4 113°; C2-C3-S4-C5 -58° | 2.4 |
| 3 | C1-C2-C3-S4 -110°; C2-C3-S4-C5 71° | 9.9 |
| 4 | C1-C2-C3-S4 128°; C2-C3-S4-C5 -178° | 10.3 |
| 5 | C1-C2-C3-S4 -106°; C2-C3-S4-C5 -51° | 13.1 |

CC(=O)NCN(C)[C@@]12CCCC[C@@H]1[C@H](N)CC2:

| conformer | shape | relative energy (kJ/mol) |
| --- | --- | --- |
| 1 | C1-C2-N4-C5 177°; C2-N4-C5-N6 -111°; N4-C5-N6-C7 78°; C5-N6-C8-C9 -54°; C13-C14-N15-H37 -71°; N6 on C8 equatorial; C17 on C8 axial; C14 on C13 equatorial | 0.0 |
| 2 | C1-C2-N4-C5 -175°; C2-N4-C5-N6 86°; N4-C5-N6-C7 82°; C5-N6-C8-C9 -57°; C13-C14-N15-H37 69°; N6 on C8 equatorial; C17 on C8 axial; C14 on C13 equatorial | 1.8 |
| 3 | C1-C2-N4-C5 176°; C2-N4-C5-N6 -113°; N4-C5-N6-C7 77°; C5-N6-C8-C9 73°; C13-C14-N15-H37 68°; N6 on C8 axial; C17 on C8 equatorial; C14 on C13 axial | 4.5 |
| 4 | C1-C2-N4-C5 -177°; C2-N4-C5-N6 116°; N4-C5-N6-C7 -79°; C5-N6-C8-C9 178°; C13-C14-N15-H37 -69° | 7.5 |
| 5 | C1-C2-N4-C5 176°; C2-N4-C5-N6 -111°; N4-C5-N6-C7 78°; C5-N6-C8-C9 149°; C13-C14-N15-H37 -55°; N6 on C8 equatorial; C17 on C8 axial; C14 on C13 equatorial | 9.0 |

C[Si](C)(C)[C@@H](F)CC#N:

| conformer | shape | relative energy (kJ/mol) |
| --- | --- | --- |
| 1 | C1-Si2-C5-F6 161°; Si2-C5-C7-C8 64° | 0.0 |
| 2 | C1-Si2-C5-F6 175°; Si2-C5-C7-C8 177° | 2.6 |

N[C@@H](Br)C(=O)OC[N+](=O)[O-]:

| conformer | shape | relative energy (kJ/mol) |
| --- | --- | --- |
| 1 | H11-N1-C2-Br3 -70°; N1-C2-C4-O5 -26°; C2-C4-O6-C7 180°; C4-O6-C7-N8 80°; O6-C7-N8-O9 177° | 0.0 |
| 2 | H11-N1-C2-Br3 -69°; N1-C2-C4-O5 -29°; C2-C4-O6-C7 178°; C4-O6-C7-N8 -80°; O6-C7-N8-O9 -177° | 3.1 |
| 3 | H11-N1-C2-Br3 63°; N1-C2-C4-O5 137°; C2-C4-O6-C7 180°; C4-O6-C7-N8 -81°; O6-C7-N8-O9 2° | 5.1 |
| 4 | H11-N1-C2-Br3 62°; N1-C2-C4-O5 142°; C2-C4-O6-C7 -179°; C4-O6-C7-N8 80°; O6-C7-N8-O9 178° | 7.7 |

Nc1ccc([C@@H]2CCC=C2[SiH3])cc1:

| conformer | shape | relative energy (kJ/mol) |
| --- | --- | --- |
| 1 | H14-N1-C2-C3 27°; C4-C5-C6-C7 64° | 0.0 |
| 2 | H14-N1-C2-C3 156°; C4-C5-C6-C7 63° | 2.1 |
| 3 | H14-N1-C2-C3 28°; C4-C5-C6-C7 -115° | 2.4 |